# Electron affinities of radicals, calculated (gas phase, 298.15 K, ±0.6 kcal/mol)

radical	anion	electron affinity (kcal/mol)
O=C(O)[C]1CC([N+](=O)[O-])CCC1=O	O=C(O)[C-]1CC([N+](=O)[O-])CCC1=O	81.8
[O]C(=O)C1CC([N+](=O)[O-])CCC1=O	O=C([O-])C1CC([N+](=O)[O-])CCC1=O	99.3